**Reaction energies, calculated (gas phase, 298.15 K, ±0.7 kcal/mol)**

reaction                                           type                                ΔH (kcal/mol)
CC(=O)OCC=NCC#N + ClCl = CC(=O)OCC=NC(Cl)C#N + Cl  chlorination of a saturated carbon  -25.3
CC(=O)OCC=NCC#N + O = CC(=O)OCC=NCC(N)=O           addition of water to the C≡N bond   -24.1